## Tautomers (computed, gas phase, 298.15 K, ±1.7 kJ/mol)

tautomer A,tautomer B,ΔH (A to B) (kJ/mol),ΔG (A to B) (kJ/mol),B at equilibrium (%)
ONC1NC1=C(O)O,O=C(O)C1NC1NO,-164.8,-163.8,>99
OC1=CC(S)CCN1S,O=C1CC(S)CCN1S,-69.5,-72.6,>99
COC(=O)C=CC#CO,COC(=O)C=CC=C=O,-140.6,-133.5,>99
C#CC(O)=CC=C(O)O,C#CC(=O)CCC(=O)O,-108.5,-110.9,>99
C#CC(=O)CC=C(O)O,C#CC(=O)CCC(=O)O,-96.2,-98.8,>99
C#CC(O)=CCC(=O)O,C#CC(=O)CCC(=O)O,-35.8,-34.3,>99